# Torsional energies (calculated, gas phase, the rest relaxed at each angle, atoms numbered as in the SMILES, hydrogens last, ±0.1 kcal/mol)

## CSCCl

C1-S2-C3-Cl4 angle (degrees): relative energy (kcal/mol)
0: 5.5
30: 3.1
60: 0.0
90: 1.0
120: 3.4
150: 3.5
180: 2.9
210: 3.5
240: 3.4
270: 1.0
300: 0.0
330: 3.1

## CC(C)[C@@H]1CNC1=O

C1-C2-C4-C5 angle (degrees): relative energy (kcal/mol)
0: 4.4
30: 1.6
60: 0.5
90: 3.9
120: 5.6
150: 2.6
180: 0.3
210: 2.8
240: 4.4
270: 1.3
300: 0.2
330: 3.6

## C#CC[C@@H]1C=CCC1

C2-C3-C4-C5 angle (degrees): relative energy (kcal/mol)
0: 4.5
30: 2.1
60: 0.4
90: 2.7
120: 4.7
150: 2.0
180: 0.0
210: 2.0
240: 3.7
270: 1.4
300: 0.0
330: 2.5

## CCc1cccnc1

C1-C2-C3-C4 angle (degrees): relative energy (kcal/mol)
0: 0.8
30: 0.8
60: 0.2
90: 0.0
120: 0.5
150: 1.0
180: 1.0
210: 1.0
240: 0.5
270: 0.0
300: 0.2
330: 0.8

## CC/C=C/OC

C3-C4-O5-C6 angle (degrees): relative energy (kcal/mol)
0: 0.0
30: 1.8
60: 4.9
90: 4.9
120: 3.3
150: 2.3
180: 2.3
210: 2.3
240: 3.3
270: 4.9
300: 4.9
330: 1.8